# Reaction enthalpies from bond strengths, calculated (isolated molecules, 298.15 K, bond dissociation enthalpies in kcal/mol, ±0.6 kcal/mol)

C#CCCC(C#N)c1ccc(C#N)cc1 + N (ammonia) -> N#Cc1ccc(N)cc1 + C#CCCCC#N; broken C-C in C#CCCC(C#N)c1ccc(C#N)cc1 95.0, N-H in N (ammonia) 107.2; formed C-N in N#Cc1ccc(N)cc1 106.1, C-H in C#CCCCC#N 93.7; ΔH 202.2 - 199.8 = 2.4 kcal/mol